# Conformers of C[S@](=O)CN(C=O)CCCl, computed (isolated molecules, atoms numbered as in the SMILES, hydrogens last, from a machine-learned potential, ±0.4 kJ/mol)

| conformer | shape | energy above the lowest (kJ/mol) |
| --- | --- | --- |
| 1 | C1-S2-C4-N5 55°; S2-C4-N5-C6 -109°; C4-N5-C6-O7 4°; C4-N5-C8-C9 46°; N5-C8-C9-Cl10 56° | 0.0 |
| 2 | C1-S2-C4-N5 -168°; S2-C4-N5-C6 88°; C4-N5-C6-O7 -1°; C4-N5-C8-C9 80°; N5-C8-C9-Cl10 62° | 3.6 |
| 3 | C1-S2-C4-N5 -178°; S2-C4-N5-C6 116°; C4-N5-C6-O7 -3°; C4-N5-C8-C9 -48°; N5-C8-C9-Cl10 -56° | 4.4 |
| 4 | C1-S2-C4-N5 -179°; S2-C4-N5-C6 102°; C4-N5-C6-O7 -2°; C4-N5-C8-C9 -75°; N5-C8-C9-Cl10 -62° | 5.0 |
| 5 | C1-S2-C4-N5 -173°; S2-C4-N5-C6 87°; C4-N5-C6-O7 -2°; C4-N5-C8-C9 85°; N5-C8-C9-Cl10 179° | 6.7 |